Calculated positions (Å), molecules relaxed and distorted. Atoms in the order of the SMILES, hydrogens last

## CC#C[C@](N)(O)CC1CCC1

67.1 kcal/mol higher:
atom x y z
C1 -3.636 0.585 -1.304
C2 -2.768 -0.094 -0.548
C3 -1.868 -0.512 0.143
C4 -0.681 -1.245 0.854
N5 -0.965 -2.670 1.127
O6 -0.620 -0.586 2.171
C7 0.605 -1.053 0.054
C8 1.043 0.370 -0.351
C9 2.385 0.396 -1.122
C10 2.638 1.683 -0.217
C11 1.523 1.335 0.785
H12 -3.514 1.638 -1.424
H13 -3.853 0.105 -2.235
H14 -4.745 0.451 -0.670
H15 -1.875 -2.741 1.660
H16 -0.298 -2.905 1.710
H17 -0.452 0.352 1.949
H18 1.483 -1.474 0.620
H19 0.528 -1.698 -0.894
H20 0.267 0.881 -0.859
H21 2.420 0.412 -2.215
H22 3.023 -0.506 -0.716
H23 3.543 1.996 -0.039
H24 2.277 2.587 -0.853
H25 2.162 0.774 1.542
H26 0.926 1.999 1.165

Relaxed:
atom x y z
C1 -3.787 0.527 -1.279
C2 -2.690 -0.082 -0.534
C3 -1.791 -0.599 0.083
C4 -0.673 -1.187 0.843
N5 -0.963 -2.568 1.120
O6 -0.530 -0.497 2.094
C7 0.631 -1.110 0.046
C8 1.069 0.287 -0.334
C9 2.407 0.433 -1.094
C10 2.659 1.743 -0.316
C11 1.643 1.253 0.736
H12 -3.592 1.582 -1.459
H13 -3.914 0.036 -2.243
H14 -4.720 0.442 -0.727
H15 -1.829 -2.629 1.640
H16 -0.228 -2.937 1.710
H17 -0.412 0.439 1.909
H18 1.407 -1.583 0.656
H19 0.502 -1.712 -0.855
H20 0.276 0.788 -0.892
H21 2.372 0.475 -2.180
H22 3.105 -0.346 -0.787
H23 3.673 1.951 0.015
H24 2.279 2.605 -0.862
H25 2.132 0.696 1.535
H26 0.977 1.996 1.176

## CC(=O)O/N=C\[C@H]1CO1

31.0 kcal/mol higher:
atom x y z
C1 -0.076 3.017 0.213
C2 -0.345 1.893 1.168
O3 -0.682 2.042 2.321
O4 -0.052 0.537 0.795
N5 0.287 0.592 -0.579
C6 0.525 -0.708 -0.933
C7 0.316 -1.822 -0.046
C8 -0.328 -3.049 -0.540
O9 1.135 -2.966 -0.497
H10 -0.801 2.977 -0.455
H11 0.890 2.992 -0.112
H12 -0.300 3.983 0.840
H13 0.706 -0.806 -2.073
H14 0.425 -1.747 0.994
H15 -0.766 -3.749 0.059
H16 -0.780 -3.017 -1.591

Relaxed:
atom x y z
C1 -0.103 3.015 0.294
C2 -0.323 1.892 1.259
O3 -0.653 2.009 2.402
O4 -0.131 0.607 0.803
N5 0.251 0.539 -0.554
C6 0.454 -0.674 -0.890
C7 0.348 -1.874 -0.041
C8 -0.338 -3.058 -0.574
O9 1.082 -2.998 -0.539
H10 -0.778 2.923 -0.553
H11 0.908 2.988 -0.101
H12 -0.284 3.942 0.827
H13 0.745 -0.815 -1.924
H14 0.389 -1.730 1.029
H15 -0.790 -3.750 0.125
H16 -0.776 -3.016 -1.563

## CC#CCC(=O)/C=C(/O)C1CCC1

Relaxed:
atom x y z
C1 -1.873 -4.768 0.508
C2 -1.203 -3.658 1.180
C3 -0.641 -2.748 1.735
C4 0.050 -1.634 2.379
C5 0.434 -0.484 1.445
O6 1.483 0.104 1.644
C7 -0.539 -0.147 0.410
C8 -0.357 0.778 -0.560
O9 -1.337 1.047 -1.454
C10 0.846 1.619 -0.771
C11 0.778 3.090 -0.275
C12 1.631 3.480 -1.501
C13 1.173 2.169 -2.179
H14 -2.731 -5.107 1.084
H15 -2.222 -4.467 -0.479
H16 -1.192 -5.609 0.383
H17 0.967 -1.966 2.864
H18 -0.588 -1.206 3.158
H19 -1.470 -0.702 0.428
H20 -2.108 0.514 -1.242
H21 1.706 1.132 -0.322
H22 1.167 3.286 0.720
H23 -0.237 3.477 -0.362
H24 1.400 4.417 -2.002
H25 2.692 3.452 -1.263
H26 1.898 1.614 -2.770
H27 0.267 2.322 -2.760

178.9 kcal/mol higher:
atom x y z
C1 -1.912 -4.702 0.552
C2 -1.102 -3.798 1.109
C3 -0.643 -2.732 1.753
C4 -0.041 -1.609 2.540
C5 0.328 -0.601 1.343
O6 1.454 0.070 1.627
C7 -0.517 -0.116 0.500
C8 -0.235 0.728 -0.531
O9 -1.393 1.002 -1.364
C10 0.858 1.593 -0.649
C11 0.813 3.104 -0.331
C12 1.564 3.400 -1.540
C13 1.079 2.185 -2.152
H14 -2.741 -5.168 1.086
H15 -2.155 -4.457 -0.334
H16 -1.092 -5.620 0.405
H17 0.934 -1.941 2.673
H18 -0.578 -1.259 3.182
H19 -1.479 -0.780 0.380
H20 -2.210 0.509 -1.153
H21 1.548 1.100 -0.463
H22 1.216 3.310 0.632
H23 -0.337 3.616 -0.279
H24 1.349 4.435 -1.943
H25 2.613 3.420 -1.253
H26 1.878 1.601 -2.711
H27 0.287 2.387 -2.685

## OCCC(Br)CCO

14.1 kcal/mol higher:
atom x y z
O1 1.385 -1.314 -1.250
C2 0.547 -2.056 -0.317
C3 0.544 -1.278 1.054
C4 0.342 0.222 0.960
Br5 0.617 1.040 2.723
C6 -1.007 0.659 0.392
C7 -0.848 1.788 -0.599
O8 -0.108 1.258 -1.704
H9 0.977 -0.491 -1.544
H10 0.833 -2.966 -0.235
H11 -0.511 -1.948 -0.722
H12 1.512 -1.471 1.515
H13 -0.224 -1.727 1.689
H14 1.150 0.645 0.370
H15 -1.684 0.955 1.190
H16 -1.473 -0.180 -0.129
H17 -1.821 2.147 -0.936
H18 -0.304 2.619 -0.141
H19 0.117 1.972 -2.302

Relaxed:
atom x y z
O1 1.385 -1.314 -1.250
C2 0.508 -1.931 -0.328
C3 0.544 -1.278 1.054
C4 0.342 0.222 0.960
Br5 0.617 1.040 2.723
C6 -1.007 0.659 0.392
C7 -0.848 1.788 -0.599
O8 -0.108 1.258 -1.704
H9 0.977 -0.491 -1.544
H10 0.833 -2.966 -0.235
H11 -0.511 -1.948 -0.722
H12 1.512 -1.471 1.515
H13 -0.224 -1.727 1.689
H14 1.150 0.645 0.370
H15 -1.684 0.955 1.190
H16 -1.473 -0.180 -0.129
H17 -1.821 2.147 -0.936
H18 -0.304 2.619 -0.141
H19 0.117 1.972 -2.302

## C#CCO/C=C\C=O

Relaxed:
atom x y z
C1 2.651 1.479 0.735
C2 1.906 1.176 -0.161
C3 0.980 0.800 -1.228
O4 0.069 -0.216 -0.819
C5 -0.814 0.172 0.129
C6 -1.675 -0.682 0.700
C7 -1.721 -2.108 0.388
O8 -2.510 -2.874 0.901
H9 3.312 1.741 1.524
H10 0.427 1.676 -1.573
H11 1.521 0.381 -2.072
H12 -0.790 1.222 0.396
H13 -2.373 -0.303 1.431
H14 -0.986 -2.467 -0.349

4.5 kcal/mol higher:
atom x y z
C1 2.634 1.479 0.696
C2 1.923 1.162 -0.177
C3 0.999 0.802 -1.196
O4 0.059 -0.223 -0.822
C5 -0.807 0.205 0.130
C6 -1.642 -0.657 0.717
C7 -1.726 -2.082 0.370
O8 -2.491 -2.858 0.902
H9 3.338 1.758 1.485
H10 0.408 1.670 -1.548
H11 1.510 0.398 -2.089
H12 -0.774 1.246 0.357
H13 -2.347 -0.283 1.426
H14 -0.992 -2.473 -0.312

## CN(CCc1ccccc1)C(=O)CCl

Relaxed:
atom x y z
C1 0.405 1.620 -0.972
N2 0.680 0.286 -1.473
C3 1.729 -0.474 -0.805
C4 1.178 -1.514 0.174
C5 0.309 -0.890 1.227
C6 -1.073 -0.817 1.053
C7 -1.872 -0.152 1.977
C8 -1.300 0.442 3.096
C9 0.076 0.363 3.288
C10 0.872 -0.297 2.359
C11 0.028 -0.324 -2.487
O12 0.303 -1.460 -2.854
C13 -1.076 0.434 -3.203
Cl14 -2.551 0.527 -2.199
H15 -0.459 2.049 -1.465
H16 0.191 1.578 0.095
H17 1.268 2.268 -1.134
H18 2.358 0.244 -0.278
H19 2.327 -0.975 -1.565
H20 0.614 -2.250 -0.397
H21 2.026 -2.027 0.633
H22 -1.521 -1.273 0.179
H23 -2.941 -0.098 1.822
H24 -1.920 0.958 3.815
H25 0.529 0.813 4.161
H26 1.943 -0.354 2.511
H27 -1.327 -0.131 -4.091
H28 -0.799 1.451 -3.467

45.8 kcal/mol higher:
atom x y z
C1 0.419 1.642 -0.929
N2 0.653 0.294 -1.505
C3 1.713 -0.467 -0.790
C4 1.193 -1.457 0.134
C5 0.310 -0.871 1.263
C6 -1.027 -0.797 1.052
C7 -1.817 -0.190 2.005
C8 -1.276 0.421 3.020
C9 0.047 0.382 3.155
C10 0.903 -0.302 2.374
C11 0.041 -0.269 -2.502
O12 0.300 -1.436 -2.764
C13 -1.116 0.447 -3.191
Cl14 -2.558 0.518 -2.152
H15 -0.434 1.977 -1.511
H16 0.183 1.572 0.115
H17 1.255 2.295 -1.134
H18 2.339 0.300 -0.365
H19 2.354 -1.009 -1.688
H20 0.567 -2.233 -0.381
H21 2.011 -1.967 0.638
H22 -1.533 -1.279 0.183
H23 -2.994 -0.176 1.773
H24 -1.936 0.915 3.781
H25 0.514 0.815 4.164
H26 1.876 -0.384 2.534
H27 -1.284 -0.070 -4.053
H28 -0.820 1.486 -3.466